Bond lengths and angles, calculated (isolated molecules, atoms numbered as in the SMILES, hydrogens last)

C=C[C@@H](OC/C=C\CCO)N(C)C

bond: length (Å)
- C1=C2: 1.331
- C2-C3: 1.505
- C3-O4: 1.434
- O4-C5: 1.426
- C5-C6: 1.495
- C6=C7: 1.336
- C7-C8: 1.498
- C8-C9: 1.529
- C9-O10: 1.412
- C3-N11: 1.431
- N11-C12: 1.454
- N11-C13: 1.457
- C1-H14: 1.081
- C1-H15: 1.082
- C2-H16: 1.083
- C3-H17: 1.097
- C5-H18: 1.094
- C5-H19: 1.091
- C6-H20: 1.083
- C7-H21: 1.085
- C8-H22: 1.091
- C8-H23: 1.090
- C9-H24: 1.089
- C9-H25: 1.096
- O10-H26: 0.966
- C12-H27: 1.089
- C12-H28: 1.089
- C12-H29: 1.096
- C13-H30: 1.086
- C13-H31: 1.096
- C13-H32: 1.089

angle: value (degrees)
- C1-C2-C3: 125.4
- C2-C3-O4: 113.1
- C2-C3-N11: 111.2
- O4-C3-N11: 110.2
- C3-O4-C5: 114.3
- O4-C5-C6: 107.2
- C5-C6-C7: 125.1
- C6-C7-C8: 127.0
- C7-C8-C9: 111.0
- C8-C9-O10: 112.7
- C3-N11-C12: 112.3
- C3-N11-C13: 114.1
- C12-N11-C13: 110.8

C=C[C@@H](OC/C=C\CCO)OC(F)(F)F

bond: length (Å)
- C1=C2: 1.329
- C2-C3: 1.488
- C3-O4: 1.380
- O4-C5: 1.444
- C5-C6: 1.497
- C6=C7: 1.338
- C7-C8: 1.500
- C8-C9: 1.530
- C9-O10: 1.410
- C3-O11: 1.456
- O11-C12: 1.335
- C12-F13: 1.337
- C12-F14: 1.320
- C12-F15: 1.345
- C1-H16: 1.079
- C1-H17: 1.082
- C2-H18: 1.082
- C3-H19: 1.092
- C5-H20: 1.086
- C5-H21: 1.089
- C6-H22: 1.083
- C7-H23: 1.085
- C8-H24: 1.091
- C8-H25: 1.090
- C9-H26: 1.095
- C9-H27: 1.089
- O10-H28: 0.964

angle: value (degrees)
- C1-C2-C3: 122.2
- C2-C3-O4: 108.3
- C2-C3-O11: 109.2
- O4-C3-O11: 107.4
- C3-O4-C5: 115.0
- O4-C5-C6: 111.8
- C5-C6-C7: 124.6
- C6-C7-C8: 127.4
- C7-C8-C9: 112.6
- C8-C9-O10: 113.1
- C3-O11-C12: 115.8
- O11-C12-F13: 113.0
- O11-C12-F14: 108.7
- O11-C12-F15: 112.4

C=C[C@@H](OC/C=C/CCO)c1ccc(OC)cc1

bond: length (Å)
- C1=C2: 1.332
- C2-C3: 1.501
- C3-O4: 1.424
- O4-C5: 1.411
- C5-C6: 1.502
- C6=C7: 1.334
- C7-C8: 1.497
- C8-C9: 1.525
- C9-O10: 1.416
- C3-C11: 1.511
- C11:C12: 1.386
- C12:C13: 1.397
- C13:C14: 1.389
- C14-O15: 1.360
- O15-C16: 1.413
- C14:C17: 1.397
- C17:C18: 1.382
- C18:C11: 1.399
- C1-H19: 1.081
- C1-H20: 1.083
- C2-H21: 1.084
- C3-H22: 1.097
- C5-H23: 1.091
- C5-H24: 1.096
- C6-H25: 1.086
- C7-H26: 1.086
- C8-H27: 1.093
- C8-H28: 1.091
- C9-H29: 1.095
- C9-H30: 1.088
- O10-H31: 0.961
- C12-H32: 1.080
- C13-H33: 1.079
- C16-H34: 1.091
- C16-H35: 1.085
- C16-H36: 1.091
- C17-H37: 1.080
- C18-H38: 1.082

angle: value (degrees)
- C1-C2-C3: 123.6
- C2-C3-O4: 109.8
- C2-C3-C11: 112.0
- O4-C3-C11: 108.5
- C3-O4-C5: 112.9
- O4-C5-C6: 113.2
- C5-C6-C7: 124.7
- C6-C7-C8: 124.4
- C7-C8-C9: 110.7
- C8-C9-O10: 112.0
- C3-C11-C12: 122.0
- C3-C11-C18: 119.4
- C12-C11-C18: 118.5
- C11-C12-C13: 121.1

C=C[C@@H](OC/C=C/CCl)B(O)O

bond: length (Å)
- C1=C2: 1.332
- C2-C3: 1.502
- C3-O4: 1.429
- O4-C5: 1.423
- C5-C6: 1.496
- C6=C7: 1.333
- C7-C8: 1.486
- C8-Cl9: 1.796
- C3-B10: 1.590
- B10-O11: 1.356
- B10-O12: 1.358
- C1-H13: 1.081
- C1-H14: 1.080
- C2-H15: 1.084
- C3-H16: 1.098
- C5-H17: 1.090
- C5-H18: 1.093
- C6-H19: 1.086
- C7-H20: 1.085
- C8-H21: 1.086
- C8-H22: 1.086
- O11-H23: 0.963
- O12-H24: 0.959

angle: value (degrees)
- C1-C2-C3: 125.1
- C2-C3-O4: 113.0
- C2-C3-B10: 110.8
- O4-C3-B10: 106.5
- C3-O4-C5: 113.8
- O4-C5-C6: 111.7
- C5-C6-C7: 123.3
- C6-C7-C8: 123.3
- C7-C8-Cl9: 110.3
- C3-B10-O11: 120.1
- C3-B10-O12: 118.9
- O11-B10-O12: 121.0

C=C[C@@H](OC/C=C\CCl)B(O)O

bond: length (Å)
- C1=C2: 1.333
- C2-C3: 1.499
- C3-O4: 1.439
- O4-C5: 1.423
- C5-C6: 1.498
- C6=C7: 1.336
- C7-C8: 1.489
- C8-Cl9: 1.798
- C3-B10: 1.591
- B10-O11: 1.356
- B10-O12: 1.357
- C1-H13: 1.081
- C1-H14: 1.083
- C2-H15: 1.085
- C3-H16: 1.098
- C5-H17: 1.091
- C5-H18: 1.089
- C6-H19: 1.084
- C7-H20: 1.083
- C8-H21: 1.086
- C8-H22: 1.084
- O11-H23: 0.959
- O12-H24: 0.963

angle: value (degrees)
- C1-C2-C3: 124.3
- C2-C3-O4: 110.9
- C2-C3-B10: 113.0
- O4-C3-B10: 105.7
- C3-O4-C5: 113.4
- O4-C5-C6: 110.9
- C5-C6-C7: 127.1
- C6-C7-C8: 126.0
- C7-C8-Cl9: 109.5
- C3-B10-O11: 119.1
- C3-B10-O12: 120.0
- O11-B10-O12: 120.8

C=C[C@@H](OC/C=C/CCl)C(=O)O

bond: length (Å)
- C1=C2: 1.330
- C2-C3: 1.498
- C3-O4: 1.407
- O4-C5: 1.423
- C5-C6: 1.496
- C6=C7: 1.333
- C7-C8: 1.486
- C8-Cl9: 1.801
- C3-C10: 1.529
- C10=O11: 1.201
- C10-O12: 1.343
- C1-H13: 1.080
- C1-H14: 1.082
- C2-H15: 1.083
- C3-H16: 1.095
- C5-H17: 1.088
- C5-H18: 1.096
- C6-H19: 1.084
- C7-H20: 1.085
- C8-H21: 1.085
- C8-H22: 1.086
- O12-H23: 0.966

angle: value (degrees)
- C1-C2-C3: 123.3
- C2-C3-O4: 107.7
- C2-C3-C10: 108.2
- O4-C3-C10: 111.8
- C3-O4-C5: 113.3
- O4-C5-C6: 112.6
- C5-C6-C7: 123.5
- C6-C7-C8: 122.7
- C7-C8-Cl9: 110.5
- C3-C10-O11: 125.2
- C3-C10-O12: 110.8
- O11-C10-O12: 124.0